Computed reaction energies (isolated molecules, 298.15 K, from a machine-learned potential, ±0.9 kcal/mol)

reaction: reaction enthalpy (kcal/mol) | Gibbs energy of reaction (kcal/mol) | log10 K
Nc1ccc(C2CCC(C(F)(F)F)C2=O)cc1 + hydrogen, [H][H] -> Nc1ccc(C2CCC(C(F)(F)F)C2O)cc1: -17.9 | -9.0 | 6.6